Conformers, computed (isolated molecules, atoms numbered as in the SMILES, hydrogens last, ±0.1 kcal/mol)

CN(C)c1ccnc(/C=N/O)c1C(=O)O:

conformer: shape | energy above the lowest (kcal/mol)
- 1: C1-N2-C4-C5 107°; N7-C8-C9-N10 -177°; C9-N10-O11-H25 -178°; C8-C12-C13-O14 -100°; C12-C13-O15-H26 -180° | 0.00
- 2: C1-N2-C4-C5 27°; N7-C8-C9-N10 174°; C9-N10-O11-H25 -179°; C8-C12-C13-O14 -83°; C12-C13-O15-H26 -179° | 1.34
- 3: C1-N2-C4-C5 -105°; N7-C8-C9-N10 29°; C9-N10-O11-H25 -179°; C8-C12-C13-O14 30°; C12-C13-O15-H26 -15° | 1.51
- 4: C1-N2-C4-C5 110°; N7-C8-C9-N10 24°; C9-N10-O11-H25 -179°; C8-C12-C13-O14 -35°; C12-C13-O15-H26 17° | 1.75

COC(=O)CC(=O)[C@H](O)S(C)(=O)=O:

- 1: C1-O2-C3-O4 -2°; O2-C3-C5-C6 -167°; C3-C5-C6-O7 -137°; C5-C6-C8-O9 177°; C6-C8-O9-H20 -10°; hydrogen bond O9-H···O7 1.98 Å | 0.00
- 2: C1-O2-C3-O4 0°; O2-C3-C5-C6 -33°; C3-C5-C6-O7 -93°; C5-C6-C8-O9 -174°; C6-C8-O9-H20 -13°; hydrogen bond O9-H···O7 1.98 Å | 1.88
- 3: C1-O2-C3-O4 0°; O2-C3-C5-C6 171°; C3-C5-C6-O7 -110°; C5-C6-C8-O9 -163°; C6-C8-O9-H20 -11°; hydrogen bond O9-H···O7 2.00 Å | 2.13

OC[C@H]1CCC=C[C@@H]1C(F)F:

- 1: H12-O1-C2-C3 178°; O1-C2-C3-C4 55°; C7-C8-C9-F10 173° | 0.00
- 2: H12-O1-C2-C3 -62°; O1-C2-C3-C4 174°; C7-C8-C9-F10 175° | 0.00
- 3: H12-O1-C2-C3 -86°; O1-C2-C3-C4 -72°; C7-C8-C9-F10 169° | 0.23
- 4: H12-O1-C2-C3 171°; O1-C2-C3-C4 60°; C7-C8-C9-F10 177° | 0.62
- 5: H12-O1-C2-C3 177°; O1-C2-C3-C4 173°; C7-C8-C9-F10 -69° | 0.90

C=CO[C@H](/C=C\C(C)=O)C1CC1:

- 1: C1-C2-O3-C4 -1°; C2-O3-C4-C5 -78°; O3-C4-C5-C6 140°; C5-C6-C7-C8 -168°; O3-C4-C10-C11 -83° | 0.00
- 2: C1-C2-O3-C4 168°; C2-O3-C4-C5 -74°; O3-C4-C5-C6 135°; C5-C6-C7-C8 -163°; O3-C4-C10-C11 -84° | 1.58
- 3: C1-C2-O3-C4 166°; C2-O3-C4-C5 -75°; O3-C4-C5-C6 150°; C5-C6-C7-C8 -164°; O3-C4-C10-C11 37° | 1.84
- 4: C1-C2-O3-C4 -162°; C2-O3-C4-C5 -164°; O3-C4-C5-C6 138°; C5-C6-C7-C8 -163°; O3-C4-C10-C11 -162° | 1.90
- 5: C1-C2-O3-C4 1°; C2-O3-C4-C5 -143°; O3-C4-C5-C6 138°; C5-C6-C7-C8 -165°; O3-C4-C10-C11 -90° | 2.21